Calculated bond lengths and angles of C=C(C)CC(=O)O/N=C/C(F)F (isolated molecules, atoms numbered as in the SMILES, hydrogens last)

| bond | length (Å) |
| --- | --- |
| C1=C2 | 1.333 |
| C2-C3 | 1.498 |
| C2-C4 | 1.501 |
| C4-C5 | 1.509 |
| C5=O6 | 1.189 |
| C5-O7 | 1.384 |
| O7-N8 | 1.400 |
| N8=C9 | 1.270 |
| C9-C10 | 1.492 |
| C10-F11 | 1.356 |
| C10-F12 | 1.356 |
| C1-H13 | 1.081 |
| C1-H14 | 1.081 |
| C3-H15 | 1.087 |
| C3-H16 | 1.092 |
| C3-H17 | 1.090 |
| C4-H18 | 1.090 |
| C4-H19 | 1.093 |
| C9-H20 | 1.085 |
| C10-H21 | 1.087 |

| angle | value (degrees) |
| --- | --- |
| C1-C2-C3 | 122.9 |
| C1-C2-C4 | 120.5 |
| C3-C2-C4 | 116.6 |
| C2-C4-C5 | 113.1 |
| C4-C5-O6 | 127.9 |
| C4-C5-O7 | 107.8 |
| O6-C5-O7 | 124.3 |
| C5-O7-N8 | 112.3 |
| O7-N8-C9 | 109.5 |
| N8-C9-C10 | 116.2 |
| C9-C10-F11 | 109.3 |
| C9-C10-F12 | 109.2 |
| F11-C10-F12 | 107.0 |